# Reaction enthalpies from bond strengths, computed (isolated molecules, 298.15 K, bond dissociation enthalpies in kJ/mol, ±2 kJ/mol)

O=[N+]([O-])c1cnc(CO)nc1 + N (ammonia) -> N[N+](=O)[O-] + OCc1ncccn1
Broken: N-C in O=[N+]([O-])c1cnc(CO)nc1 297.2, N-H in N (ammonia) 448.6
Formed: N-N in N[N+](=O)[O-] 215.4, C-H in OCc1ncccn1 481.6
ΔH = 745.8 - 697.0 = 48.8 kJ/mol

CC1C2C1C2P(C)C + ClCl (chlorine) -> Cl (hydrogen chloride) + CC1C2C1C2P(C)CCl
Broken: H-C in CC1C2C1C2P(C)C 409.2, Cl-Cl in ClCl (chlorine) 242.0
Formed: H-Cl in Cl (hydrogen chloride) 431.1, C-Cl in CC1C2C1C2P(C)CCl 332.7
ΔH = 651.2 - 763.8 = -112.6 kJ/mol

C=CCC1CCC=CC1[N+](=O)[O-] + S (hydrogen sulfide) -> C=CS + CC1CCC=CC1[N+](=O)[O-]
Broken: C-C in C=CCC1CCC=CC1[N+](=O)[O-] 422.5, S-H in S (hydrogen sulfide) 380.5
Formed: C-S in C=CS 360.7, C-H in CC1CCC=CC1[N+](=O)[O-] 427.5
ΔH = 803.0 - 788.2 = 14.8 kJ/mol